Enthalpies of isomers, calculated (isolated molecules, 298.15 K)

C6H13NO3S (±0.2 kcal/mol):

| isomer | enthalpy above the lowest of these (kcal/mol) |
| --- | --- |
| COC(=O)[C@@H](CN)C[S@@](C)=O | 0.0 |
| COC(=O)[C@@H](CN)C[S@](C)=O | 1.3 |

C11H15NO (±0.2 kcal/mol):

| isomer | enthalpy above the lowest of these (kcal/mol) |
| --- | --- |
| COc1ccc([C@@H]2C[C@H]2CN)cc1 | 0.0 |
| COc1ccc([C@@H]2C[C@@H]2CN)cc1 | 0.3 |

C13H24F2N2O2S (±0.9 kcal/mol):

| isomer | enthalpy above the lowest of these (kcal/mol) |
| --- | --- |
| CO[C@@H]1CCO[C@H]1CCC[C@@H]1CCN(C(F)F)[C@H](N)S1 | 0.0 |
| N[C@@H]1C[C@](F)(N(O)CCO)C[C@@H]1CS[C@@H]1CCC[C@H]1F | 18.5 |

C14H20 (±0.6 kcal/mol):

| isomer | enthalpy above the lowest of these (kcal/mol) |
| --- | --- |
| C[C@@H](c1ccccc1)C1CCCCC1 | 3.1 |
| CC(C)c1cccc(CC2CCC2)c1 | 24.5 |
| CC(C)c1cccc(CCC2CC2)c1 | 26.6 |
| CC(C)Cc1cccc2c1CCCC2 | 0.0 |
| CC(C)(C)c1cccc(C2CCC2)c1 | 24.0 |
| c1ccc(CCCC2CCCC2)cc1 | 9.7 |
| CC(C)c1cccc2c1CCCCC2 | 4.3 |
| CCc1ccccc1CC1CCCC1 | 7.7 |
| CCc1cccc2c1CCCCCC2 | 6.3 |
| C=CCCc1cccc(C(C)(C)C)c1 | 20.0 |
| c1ccc(CCC2CCCCC2)cc1 | 3.6 |
| CCc1ccc2c(c1)CC[C@@H]2C(C)C | 1.9 |

C9H14N2 (±0.2 kcal/mol):

| isomer | enthalpy above the lowest of these (kcal/mol) |
| --- | --- |
| C=C[C@@H]1CC[C@H](N)C[C@@H]1C#N | 2.3 |
| C=C[C@@H]1CC[C@H](N)C[C@H]1C#N | 0.4 |
| C=C[C@@H]1CC[C@@H](N)C[C@H]1C#N | 0.8 |
| C=C[C@@H]1CC[C@@H](N)C[C@@H]1C#N | 0.0 |

C9H11NO2S (±0.2 kcal/mol):

| isomer | enthalpy above the lowest of these (kcal/mol) |
| --- | --- |
| C[S@@](=O)CO/C=C\c1ccncc1 | 0.0 |
| C[S@@](=O)CO/C=C/c1ccncc1 | 0.3 |